Electron affinities of radicals, computed (isolated molecules, 298.15 K, ±0.02 eV)

radical: anion | electron affinity (eV)
- C=Cc1cccc2cc([NH])[nH]c12: C=Cc1cccc2cc([NH-])[nH]c12 | 1.761
- C=Cc1cccc2cc([O])[nH]c12: C=Cc1cccc2cc([O-])[nH]c12 | 2.170
- C=Cc1cccc2c1[N]C(N)=C2: C=Cc1cccc2cc(N)[n-]c12 | 2.299
- C=Cc1cccc2c1[N]C(O)=C2: C=Cc1cccc2cc(O)[n-]c12 | 2.503
- [CH2]C(=O)Oc1cc2cccc(C=C)c2[nH]1: C=Cc1cccc2cc(OC([CH2-])=O)[nH]c12 | 2.682
- C=Cc1cccc2c1[N]C(OC(C)=O)=C2: C=Cc1cccc2cc(OC(C)=O)[n-]c12 | 2.861